# Geometry (computed, gas phase, Å, at the energy minimum)

22
C6H10O5S
H -3.223 -1.533 -1.023
S 1.746 1.722 0.906
H 3.602 0.354 1.001
O 2.406 2.903 1.332
C -0.407 -0.969 -2.495
C -1.335 -1.779 -1.995
C -0.808 1.361 1.055
O 1.404 1.532 -0.468
C -2.163 -1.510 -0.780
H -1.543 -2.730 -2.473
C -0.910 -0.079 0.600
O 0.400 1.616 1.761
H -0.164 -0.018 -2.043
H 0.144 -1.251 -3.379
O -1.938 -0.198 -0.244
H 2.075 -0.563 1.257
H 2.757 0.448 2.571
C 2.636 0.333 1.499
H -0.912 2.019 0.198
H -1.960 -2.250 -0.006
O -0.196 -0.974 0.963
H -1.608 1.566 1.762

Structure: C=CCOC(=O)COS(C)(=O)=O

16
C5H8O2S
C 1.609 -0.212 -0.710
H 1.281 0.562 -1.392
O -0.260 -0.149 0.825
H 1.504 0.877 1.132
C 2.369 -1.220 -1.133
H 1.550 -0.895 1.315
H 2.687 -1.292 -2.163
C -0.920 0.984 0.536
C 1.178 -0.073 0.711
H -2.333 -1.205 -0.710
H -2.672 0.171 1.472
H 2.696 -1.997 -0.455
C -2.405 0.759 0.599
O -0.389 2.025 0.249
S -2.994 -0.060 -0.909
H -2.901 1.724 0.633

Structure: C=CCOC(=O)CS

21
C6H10O4S
H 1.416 -1.758 -0.822
O -0.916 -1.692 0.887
C -0.180 1.513 -2.079
S 0.457 -1.815 1.280
H 0.444 0.216 2.467
H -1.923 -0.127 -0.636
O 0.379 0.275 -1.608
H -3.384 0.988 -0.819
H 0.401 2.340 -1.672
H 0.085 -1.225 3.473
H -2.078 2.573 -2.098
C 1.448 -1.051 0.003
O 1.027 -3.106 1.519
C 0.724 -0.807 2.700
H 1.769 -0.877 2.989
O 0.972 1.273 0.327
C -1.624 1.661 -1.727
C 0.911 0.303 -0.386
H 2.463 -0.958 0.385
H -0.047 1.483 -3.158
C -2.343 0.790 -1.025

Structure: C=CCOC(=O)CS(C)(=O)=O